Calculated electron affinities of radicals (isolated molecules, 298.15 K, ±0.7 kcal/mol)

radical: anion; electron affinity (kcal/mol)
[O]C(c1cccc(OC(=O)c2ccc[nH]2)c1)c1cccs1: O=C(Oc1cccc(C([O-])c2cccs2)c1)c1ccc[nH]1; 62.7
O=C(Oc1cccc(C(O)c2cccs2)c1)C1=CC=C[N]1: O=C(Oc1cccc(C(O)c2cccs2)c1)c1ccc[n-]1; 73.3